Computed positions (Å) and forces (eV/Å, ±0.009), a distorted molecule. Atoms in the order of the SMILES, hydrogens last

C[C@](N)(O)COc1ccccc1

Energy above the relaxed shape: 0.548 eV

| atom | x (Å) | y (Å) | z (Å) | Fx (eV/Å) | Fy (eV/Å) | Fz (eV/Å) |
| --- | --- | --- | --- | --- | --- | --- |
| C1 | 0.204 | 1.144 | 3.342 | -0.987 | -0.586 | 1.149 |
| C2 | 0.274 | 0.031 | 2.335 | 1.085 | -0.061 | 0.565 |
| N3 | -0.633 | -1.015 | 2.667 | -0.480 | 0.725 | 0.978 |
| O4 | 1.666 | -0.414 | 2.378 | -1.003 | 1.779 | 1.653 |
| C5 | -0.049 | 0.560 | 0.974 | -0.330 | -0.784 | -1.251 |
| O6 | 0.168 | -0.549 | 0.072 | -0.147 | 0.243 | -0.104 |
| C7 | -0.050 | -0.360 | -1.285 | 0.056 | 0.447 | 1.810 |
| C8 | -0.472 | 0.881 | -1.769 | 0.434 | -1.957 | -3.863 |
| C9 | -0.612 | 0.987 | -3.220 | 0.167 | -1.063 | 2.383 |
| C10 | -0.361 | -0.115 | -4.056 | -0.091 | 1.396 | 2.371 |
| C11 | 0.084 | -1.286 | -3.464 | -0.079 | -1.615 | 0.515 |
| C12 | 0.203 | -1.487 | -2.060 | -0.742 | 3.298 | -2.929 |
| H13 | -0.809 | 1.565 | 3.394 | 0.273 | -0.188 | -0.032 |
| H14 | 0.894 | 1.918 | 3.136 | 0.748 | 0.718 | -0.384 |
| H15 | 0.460 | 0.739 | 4.336 | -0.167 | 0.142 | -0.382 |
| H16 | -0.371 | -1.441 | 3.539 | 0.080 | 0.089 | 0.380 |
| H17 | -0.599 | -1.733 | 2.002 | -0.019 | -1.030 | -1.291 |
| H18 | 1.772 | -0.964 | 1.648 | 0.378 | -1.501 | -1.960 |
| H19 | -1.097 | 0.880 | 0.896 | 0.246 | -0.029 | 0.201 |
| H20 | 0.618 | 1.367 | 0.711 | 0.213 | 0.304 | -0.028 |
| H21 | -0.649 | 1.707 | -1.166 | -0.268 | 1.149 | 0.932 |
| H22 | -0.977 | 1.914 | -3.594 | -0.127 | 0.511 | -0.430 |
| H23 | -0.556 | 0.028 | -5.076 | 0.071 | -0.300 | -1.298 |
| H24 | 0.270 | -2.143 | -4.110 | 0.067 | 0.145 | 0.140 |
| H25 | 0.571 | -2.354 | -1.654 | 0.619 | -1.832 | 0.874 |